# Calculated effects of one substituent (isolated molecules, 298.15 K, ±0.6 kcal/mol)

## Bond dissociation enthalpy

substituent: molecule | product | bond dissociation enthalpy (kcal/mol)
aminomethyl: C=CCCCCCCN | C=CCC[CH]CCCN + [H] | 98.8
methylsulfonyl: C=CCCCCCS(C)(=O)=O | C=CCC[CH]CCS(C)(=O)=O + [H] | 99.4
H: C=CCCCCC | C=CCC[CH]CC + [H] | 98.9
isopropyl: C=CCCCCCC(C)C | C=CCC[CH]CCC(C)C + [H] | 98.9
acetyl: C=CCCCCCC(C)=O | C=CCC[CH]CCC(C)=O + [H] | 98.9
acetoxy: C=CCCCCCOC(C)=O | C=CCC[CH]CCOC(C)=O + [H] | 99.0
trifluoromethyl: C=CCCCCCC(F)(F)F | C=CCC[CH]CCC(F)(F)F + [H] | 99.4
methyl: C=CCCCCCC | C=CCC[CH]CCC + [H] | 99.0

4-nitrophenyl: N=C(N)Cc1ccc([N+](=O)[O-])cc1 | N=[C]N + [CH2]c1ccc([N+](=O)[O-])cc1 | 76.8
dihydroxyboryl: N=C(N)CB(O)O | N=[C]N + [CH2]B(O)O | 89.2
4-methylphenyl: Cc1ccc(CC(=N)N)cc1 | [CH2]c1ccc(C)cc1 + N=[C]N | 78.2
H: CC(=N)N | [CH3] + N=[C]N | 90.7
4-pyridyl: N=C(N)Cc1ccncc1 | N=[C]N + [CH2]c1ccncc1 | 78.5
acetamido: CC(=O)NCC(=N)N | [CH2]NC(C)=O + N=[C]N | 85.4
acetoxy: CC(=O)OCC(=N)N | [CH2]OC(C)=O + N=[C]N | 88.5
2-furyl: N=C(N)Cc1ccco1 | N=[C]N + [CH2]c1ccco1 | 74.7

## Proton affinity

substituent: molecule | product | proton affinity (kcal/mol)
methyl: CCOC(=O)c1cccc(CO)c1 | CC[OH+]C(=O)c1cccc(CO)c1 | 187.9
hydroxymethyl: O=C(OCCO)c1cccc(CO)c1 | O=C([OH+]CCO)c1cccc(CO)c1 | 191.6
vinyl: C=CCOC(=O)c1cccc(CO)c1 | C=CC[OH+]C(=O)c1cccc(CO)c1 | 188.2
methoxy: COCOC(=O)c1cccc(CO)c1 | COC[OH+]C(=O)c1cccc(CO)c1 | 188.2
isopropyl: CC(C)COC(=O)c1cccc(CO)c1 | CC(C)C[OH+]C(=O)c1cccc(CO)c1 | 189.1
formyl: O=CCOC(=O)c1cccc(CO)c1 | O=CC[OH+]C(=O)c1cccc(CO)c1 | 190.0
ethyl: CCCOC(=O)c1cccc(CO)c1 | CCC[OH+]C(=O)c1cccc(CO)c1 | 188.3
methoxycarbonyl: COC(=O)COC(=O)c1cccc(CO)c1 | COC(=O)C[OH+]C(=O)c1cccc(CO)c1 | 190.4